## Conformers, computed (gas phase, atoms numbered as in the SMILES, hydrogens last, ±0.4 kJ/mol)

### CC(C)[C@@H]1SCCc2nn[nH]c21

conformer	shape	energy above the lowest (kJ/mol)
1	C1-C2-C4-S5 62°	0.0
2	C1-C2-C4-S5 173°	1.8
3	C1-C2-C4-S5 65°	3.2

### c1cnnc(OC[C@@H]2CCCCNCC2)c1

conformer	shape	energy above the lowest (kJ/mol)
1	N4-C5-O6-C7 1°; C5-O6-C7-C8 80°; O6-C7-C8-C9 -179°	0.0
2	N4-C5-O6-C7 0°; C5-O6-C7-C8 178°; O6-C7-C8-C9 -64°	1.0
3	N4-C5-O6-C7 -1°; C5-O6-C7-C8 -179°; O6-C7-C8-C9 61°	2.6
4	N4-C5-O6-C7 1°; C5-O6-C7-C8 -178°; O6-C7-C8-C9 -172°	5.3
5	N4-C5-O6-C7 0°; C5-O6-C7-C8 -180°; O6-C7-C8-C9 61°	6.6

### NCOC(=O)COc1ccccc1

conformer	shape	energy above the lowest (kJ/mol)
1	H14-N1-C2-O3 -61°; N1-C2-O3-C4 173°; C2-O3-C4-O5 4°; O3-C4-C6-O7 24°; C4-C6-O7-C8 67°	0.0
2	H14-N1-C2-O3 62°; N1-C2-O3-C4 171°; C2-O3-C4-O5 4°; O3-C4-C6-O7 19°; C4-C6-O7-C8 68°	0.0
3	H14-N1-C2-O3 -60°; N1-C2-O3-C4 177°; C2-O3-C4-O5 3°; O3-C4-C6-O7 23°; C4-C6-O7-C8 68°	0.0
4	H14-N1-C2-O3 -60°; N1-C2-O3-C4 -177°; C2-O3-C4-O5 -1°; O3-C4-C6-O7 174°; C4-C6-O7-C8 -75°	3.4
5	H14-N1-C2-O3 -61°; N1-C2-O3-C4 -179°; C2-O3-C4-O5 0°; O3-C4-C6-O7 179°; C4-C6-O7-C8 180°	6.5